Calculated proton affinities of COCC(=O)CS (isolated molecules, 298.15 K, from a machine-learned potential, ±0.4 kcal/mol):

{"ion_formed": "COCC(=[OH+])CS", "atom": "O", "proton_affinity_kcal_per_mol": 202.0}
{"ion_formed": "C[OH+]CC(=O)CS", "atom": "O", "proton_affinity_kcal_per_mol": 197.8}
{"ion_formed": "COCC(=O)C[SH2+]", "atom": "S", "proton_affinity_kcal_per_mol": 194.1}